Conformers, calculated (isolated molecules, atoms numbered as in the SMILES, hydrogens last, machine-learned potential, ±0.004 eV)

**CC(=O)C1(S)CC1**

| conformer | shape | energy above the lowest (eV) |
| --- | --- | --- |
| 1 | C1-C2-C4-S5 -1°; C2-C4-S5-H11 79° | 0.000 |
| 2 | C1-C2-C4-S5 0°; C2-C4-S5-H11 -170° | 0.124 |

**C[Si](C)(C)[C@@H]1CCCCC[C@@H]2CCC[C@H]21**

| conformer | shape | energy above the lowest (eV) |
| --- | --- | --- |
| 1 | C1-Si2-C5-C6 -156° | 0.000 |
| 2 | C1-Si2-C5-C6 82° | 0.037 |
| 3 | C1-Si2-C5-C6 -52° | 0.157 |
| 4 | C1-Si2-C5-C6 -58° | 0.206 |

**C[Si](C)(C)[C@@H]1CCCCC[C@H]2CCC[C@@H]21**

| conformer | shape | energy above the lowest (eV) |
| --- | --- | --- |
| 1 | C1-Si2-C5-C6 57° | 0.000 |
| 2 | C1-Si2-C5-C6 55° | 0.057 |
| 3 | C1-Si2-C5-C6 53° | 0.062 |
| 4 | C1-Si2-C5-C6 -33° | 0.082 |
| 5 | C1-Si2-C5-C6 -44° | 0.119 |

**C[Si](C)(C)[C@@H]1CCCCC[C@H]2CCC[C@H]21**

| conformer | shape | energy above the lowest (eV) |
| --- | --- | --- |
| 1 | C1-Si2-C5-C6 -156° | 0.000 |
| 2 | C1-Si2-C5-C6 -48° | 0.009 |
| 3 | C1-Si2-C5-C6 71° | 0.080 |
| 4 | C1-Si2-C5-C6 -133° | 0.104 |
| 5 | C1-Si2-C5-C6 80° | 0.140 |

**C=C(C)[C@@H]1CCCC1=O**

| conformer | shape | energy above the lowest (eV) |
| --- | --- | --- |
| 1 | C1-C2-C4-C5 -116° | 0.000 |
| 2 | C1-C2-C4-C5 8° | 0.004 |
| 3 | C1-C2-C4-C5 116° | 0.046 |
| 4 | C1-C2-C4-C5 105° | 0.048 |

**COC(=O)/C=C/[C@@H](O)C1CC1**

| conformer | shape | energy above the lowest (eV) |
| --- | --- | --- |
| 1 | C1-O2-C3-O4 0°; O2-C3-C5-C6 179°; C5-C6-C7-O8 -4°; C6-C7-O8-H18 168°; C6-C7-C9-C10 87° | 0.000 |
| 2 | C1-O2-C3-O4 0°; O2-C3-C5-C6 -2°; C5-C6-C7-O8 -3°; C6-C7-O8-H18 168°; C6-C7-C9-C10 156° | 0.034 |
| 3 | C1-O2-C3-O4 0°; O2-C3-C5-C6 -180°; C5-C6-C7-O8 1°; C6-C7-O8-H18 75°; C6-C7-C9-C10 87° | 0.046 |
| 4 | C1-O2-C3-O4 0°; O2-C3-C5-C6 -179°; C5-C6-C7-O8 122°; C6-C7-O8-H18 -53°; C6-C7-C9-C10 155° | 0.053 |
| 5 | C1-O2-C3-O4 -1°; O2-C3-C5-C6 -2°; C5-C6-C7-O8 127°; C6-C7-O8-H18 164°; C6-C7-C9-C10 158° | 0.067 |